**Reaction enthalpies from bond strengths, calculated (isolated molecules, 298.15 K, bond dissociation enthalpies in kJ/mol, ±2 kJ/mol)**

CC(CCO)S(C)(=O)=O + Cl -> CC(CC(O)Cl)S(C)(=O)=O + [H][H]: ΔH 48 kJ/mol
  broken: C-H in CC(CCO)S(C)(=O)=O 404, Cl-H in Cl 431
  formed: C-Cl in CC(CC(O)Cl)S(C)(=O)=O 352, H-H in [H][H] 435